**Computed reaction enthalpies from bond strengths (isolated molecules, 298.15 K, bond dissociation enthalpies in kJ/mol, from a machine-learned potential, ±1.9 kJ/mol)**

N=COc1ccccc1 + Br (hydrogen bromide) -> N=CBr + Oc1ccccc1 (phenol); broken C-O in N=COc1ccccc1 310.4, Br-H in Br (hydrogen bromide) 364.7; formed C-Br in N=CBr 298.2, O-H in Oc1ccccc1 (phenol) 366.6; ΔH 675.1 - 664.8 = 10.3 kJ/mol

O=Cc1c[nH]cn1 + C (methane) -> CC(=O)c1c[nH]cn1 + [H][H] (hydrogen); broken C-H in O=Cc1c[nH]cn1 386.5, C-H in C (methane) 438.0; formed C-C in CC(=O)c1c[nH]cn1 368.0, H-H in [H][H] (hydrogen) 435.4; ΔH 824.5 - 803.4 = 21.1 kJ/mol

Clc1cocn1 + OO (hydrogen peroxide) -> Oc1nc(Cl)co1 + O (water); broken C-H in Clc1cocn1 500.2, O-O in OO (hydrogen peroxide) 209.5; formed C-O in Oc1nc(Cl)co1 512.5, H-O in O (water) 496.4; ΔH 709.7 - 1008.9 = -299.2 kJ/mol